# Bond lengths and angles, computed (isolated molecules, atoms numbered as in the SMILES, hydrogens last)

## N[C@@H](NS(=O)(=O)c1cncc2[nH]nnc12)[C@@H]1CCCOC1

bond: length (Å)
N1-C2: 1.439
C2-N3: 1.489
N3-S4: 1.618
S4=O5: 1.421
S4=O6: 1.427
S4-C7: 1.766
C7:C8: 1.379
C8:N9: 1.358
N9:C10: 1.319
C10:C11: 1.403
C11:N12: 1.359
N12:N13: 1.346
N13:N14: 1.294
N14:C15: 1.374
C2-C16: 1.526
C16-C17: 1.528
C17-C18: 1.526
C18-C19: 1.518
C19-O20: 1.418
O20-C21: 1.413
C15:C7: 1.402
C21-C16: 1.525
C15:C11: 1.390

angle: value (degrees)
N1-C2-N3: 112.8
N1-C2-C16: 110.7
N3-C2-C16: 110.0
C2-N3-S4: 118.5
N3-S4-O5: 107.7
N3-S4-O6: 107.5
N3-S4-C7: 105.1
O5-S4-O6: 122.1
O5-S4-C7: 106.9
O6-S4-C7: 106.4
S4-C7-C8: 122.2
S4-C7-C15: 121.3
C8-C7-C15: 116.5
C7-C8-N9: 124.3

## N[C@@H](NS(=O)(=O)c1cncc2[nH]nnc12)[C@H]1CCCOC1

bond: length (Å)
N1-C2: 1.456
C2-N3: 1.465
N3-S4: 1.627
S4=O5: 1.426
S4=O6: 1.427
S4-C7: 1.764
C7:C8: 1.380
C8:N9: 1.358
N9:C10: 1.318
C10:C11: 1.401
C11:N12: 1.359
N12:N13: 1.346
N13:N14: 1.294
N14:C15: 1.375
C2-C16: 1.525
C16-C17: 1.528
C17-C18: 1.526
C18-C19: 1.517
C19-O20: 1.416
O20-C21: 1.415
C15:C7: 1.403
C21-C16: 1.527
C15:C11: 1.392

angle: value (degrees)
N1-C2-N3: 108.6
N1-C2-C16: 111.0
N3-C2-C16: 108.6
C2-N3-S4: 120.2
N3-S4-O5: 107.1
N3-S4-O6: 109.5
N3-S4-C7: 103.9
O5-S4-O6: 121.9
O5-S4-C7: 106.6
O6-S4-C7: 106.5
S4-C7-C8: 120.2
S4-C7-C15: 123.2
C8-C7-C15: 116.6
C7-C8-N9: 124.5